Enthalpies of isomers, calculated (gas phase, 298.15 K)

C7H12O6 (±0.6 kcal/mol):

isomer: enthalpy above the lowest of these (kcal/mol)
- CO[C@@](O)(CCC(=O)O)CC(=O)O: 0.0
- COC(=O)C[C@@H](O)[C@H](O)CC(=O)O: 5.9
- CC(=O)OC[C@@H](O)[C@H](O)OC(C)=O: 7.5
- COC(=O)C[C@@](O)(CC(=O)O)OC: 10.6
- CC(=O)OCOCOCOC(C)=O: 24.3
- COC(=O)C[C@@](O)(OC)C(=O)OC: 25.1
- COC(=O)COCOCCC(=O)O: 29.1
- COC(=O)CC(OC)(OC)C(=O)O: 29.7

C12H6F3N5O2 (±0.9 kcal/mol):

- O=C(Oc1cc(C(F)(F)F)c2cncnc2c1)c1nnc[nH]1: 0.0
- O=C(c1nnon1)N(c1cccc2cccnc12)C(F)(F)F: 50.0
- O=C(c1nnon1)N(c1cccc2ncccc12)C(F)(F)F: 51.8

C9H7ClF3NO3 (±0.7 kcal/mol):

- O=C(O)[C@@H](Nc1ccc(Cl)cc1)OC(F)(F)F: 0.0
- O=C(O)[C@@H](NOC(F)(F)F)c1ccc(Cl)cc1: 30.0

C12H9N5 (±0.3 kcal/mol):

- C(=N\c1cccc2ccccc12)/c1nn[nH]n1: 0.0
- C(=N/c1cccc2ccccc12)/c1nn[nH]n1: 3.1

C5H5F3O3 (±0.2 kcal/mol):

- O=C(O)/C=C/COC(F)(F)F: 0.0
- O=C(O)/C=C\COC(F)(F)F: 0.6

C5H8FN (±0.3 kcal/mol):

- NC=C=CCCF: 0.0
- C#C[C@@H](CN)CF: 2.4
- CC/C=C/C=N/F: 14.7

C7H16OSi (±0.19 kcal/mol):

- CC(C)(C)/C=C/OC[SiH3]: 0.0
- CC(C)(C)/C=C\OC[SiH3]: 2.1

C7H10O (±0.18 kcal/mol):

- O=C[C@@H]1[C@H]2CCC[C@@H]12: 0.0
- O=C[C@H]1[C@H]2CCC[C@@H]12: 5.1